# Effects of one substituent, calculated (gas phase, 298.15 K, from a machine-learned potential, ±0.02 eV)

## Deprotonation enthalpy

substituent: molecule, product, deprotonation enthalpy (eV)
ethyl: C=Cc1ccc(CC)[nH]1, C=Cc1ccc(CC)[n-]1, 15.289
H: C=Cc1ccc[nH]1, C=Cc1ccc[n-]1, 15.325
benzyl: C=Cc1ccc(Cc2ccccc2)[nH]1, C=Cc1ccc(Cc2ccccc2)[n-]1, 15.166
ethynyl: C#Cc1ccc(C=C)[nH]1, C#Cc1ccc(C=C)[n-]1, 14.991
methylsulfonyl: C=Cc1ccc(S(C)(=O)=O)[nH]1, C=Cc1ccc(S(C)(=O)=O)[n-]1, 14.508
phenyl: C=Cc1ccc(-c2ccccc2)[nH]1, C=Cc1ccc(-c2ccccc2)[n-]1, 14.937
chloro: C=Cc1ccc(Cl)[nH]1, C=Cc1ccc(Cl)[n-]1, 14.844
aminomethyl: C=Cc1ccc(CN)[nH]1, C=Cc1ccc(CN)[n-]1, 15.202
2-thienyl: C=Cc1ccc(-c2cccs2)[nH]1, C=Cc1ccc(-c2cccs2)[n-]1, 14.888
isopropyl: C=Cc1ccc(C(C)C)[nH]1, C=Cc1ccc(C(C)C)[n-]1, 15.245
hydroxy: C=Cc1ccc(O)[nH]1, C=Cc1ccc(O)[n-]1, 15.012

## Hydrolysis of the C(=O)-N bond with O

substituent: molecule, product, reaction enthalpy (eV)
H: CNC(=O)C(N)COC, CN + COCC(N)C(=O)O, 0.376
dimethylamino: COCC(N)C(=O)NCN(C)C, CN(C)CN + COCC(N)C(=O)O, 0.372
dimethylphosphino: COCC(N)C(=O)NCP(C)C, COCC(N)C(=O)O + CP(C)CN, 0.459
hydroxymethyl: COCC(N)C(=O)NCCO, COCC(N)C(=O)O + NCCO, 0.354
carboxy: COCC(N)C(=O)NCC(=O)O, COCC(N)C(=O)O + NCC(=O)O, 0.345
4-fluorophenyl: COCC(N)C(=O)NCc1ccc(F)cc1, COCC(N)C(=O)O + NCc1ccc(F)cc1, 0.368
4-chlorophenyl: COCC(N)C(=O)NCc1ccc(Cl)cc1, COCC(N)C(=O)O + NCc1ccc(Cl)cc1, 0.382

## Loss of water

isopropenyl: C=C(C)CC(O)C(N)=O, C=C(C)C=CC(N)=O + O, 0.298
ethyl: CCCC(O)C(N)=O, CCC=CC(N)=O + O, 0.431
H: CC(O)C(N)=O, C=CC(N)=O + O, 0.556
methoxycarbonyl: COC(=O)CC(O)C(N)=O, COC(=O)C=CC(N)=O + O, 0.607
methyl: CCC(O)C(N)=O, CC=CC(N)=O + O, 0.421
nitro: NC(=O)C(O)C[N+](=O)[O-], NC(=O)C=C[N+](=O)[O-] + O, 0.674